Acidities (calculated, gas phase, 298.15 K, ±0.5 kcal/mol)

NC1SCCCC1S(N)(=O)=O:

ion formed: atom; deprotonation enthalpy (kcal/mol)
- [NH-]S(=O)(=O)C1CCCSC1N: N; 338.9
- NC1SCCC[C-]1S(N)(=O)=O: C; 364.2

C#CCC=CC=CC(=O)O:

- C#CCC=CC=CC(=O)[O-]: O; 342.9
- [C-]#CCC=CC=CC(=O)O: C; 372.1